**Geometry and vibrations (computed, isolated molecules, Å, at the energy minimum)**

CN(C)[C@H]1CCC[C@@H](NC(=O)c2ccccc2)C1, C15H22N2O

40
CN(C)[C@H]1CCC[C@@H](NC(=O)c2ccccc2)C1 C15H22N2O
H -2.81 -2.57 -2.61
H 1.32 0.25 0.93
H 1.75 2.61 1.80
H -0.34 -4.09 -5.78
C -0.33 -0.17 4.12
H 2.09 -0.46 3.02
H 0.39 0.30 -2.01
C -1.87 -2.62 -3.13
C 0.60 -2.73 -4.42
H -0.02 -0.40 5.14
H -1.02 1.53 2.42
H 0.53 3.40 2.78
H 2.20 0.25 4.63
H -1.47 1.06 0.03
C -0.40 0.96 -0.14
C -1.05 -1.03 -1.43
N -0.23 0.05 -1.27
C 0.05 3.28 0.67
H 1.56 -2.78 -4.90
C 0.25 0.40 1.12
C -0.80 -1.86 -2.65
N 0.52 0.88 3.59
H -1.01 3.49 0.84
H 1.25 2.19 -0.74
H 1.28 -1.38 -2.90
O -1.94 -1.29 -0.64
H -0.30 2.71 -1.39
C 0.43 -1.92 -3.29
C 0.67 2.72 1.95
C 0.06 1.37 2.29
C -0.47 -3.46 -4.91
H -0.27 -1.10 3.54
H -0.19 -0.58 1.34
C 0.19 2.31 -0.50
C -1.71 -3.41 -4.26
C 1.91 0.45 3.60
H -1.36 0.17 4.14
H 0.52 4.24 0.42
H -2.54 -3.99 -4.64
H 2.56 1.24 3.22

Harmonic vibrations (cm^-1): 23, 29, 49, 61, 75, 122, 135, 160, 199, 214, 251, 255, 265, 280, 316, 353, 366, 379, 411, 422, 437, 450, 465, 486, 503, 562, 583, 625, 683, 703, 722, 800, 812, 847, 863, 866, 882, 902, 943, 947, 953, 978, 995, 1012, 1017, 1044, 1051, 1064, 1074, 1088, 1099, 1111, 1120, 1124, 1151, 1168, 1174, 1176, 1194, 1200, 1221, 1250, 1272, 1292, 1302, 1305, 1320, 1328, 1346, 1351, 1354, 1382, 1383, 1392, 1410, 1420, 1445, 1473, 1480, 1487, 1490, 1493, 1497, 1504, 1510, 1514, 1522, 1525, 1551, 1629, 1652, 1724, 2955, 2959, 3002, 3006, 3023, 3027, 3032, 3043, 3071, 3072, 3078, 3084, 3093, 3098, 3119, 3128, 3176, 3186, 3196, 3206, 3213, 3647
Zero-point energy: 220.8 kcal/mol
Entropy at 298.15 K (vibrations below 60 cm^-1 counted as 60): 556.7 J/(mol K)
Rotational constants (GHz): 0.892, 0.176, 0.165

CN(C)[C@H]1CCC[C@H](NS(=O)(=O)c2ccnnc2)C1, C12H20N4O2S

39
CN(C)[C@H]1CCC[C@H](NS(=O)(=O)c2ccnnc2)C1 C12H20N4O2S
N 0.80 -4.03 0.89
H -1.19 -0.75 -0.93
H -2.29 -1.15 1.74
H 1.60 2.46 -1.37
C -1.55 2.51 0.09
H -0.75 -1.21 2.62
O 3.27 -0.20 -1.45
N 0.96 0.01 -2.29
H 0.93 0.39 -0.24
H 2.05 -3.20 2.27
C 1.72 -3.13 1.24
H -2.54 1.21 2.79
N -0.99 0.52 1.49
H 0.32 -0.34 -2.99
N 0.34 -4.03 -0.36
C -1.08 0.33 -0.97
H 0.39 -3.21 -2.23
C 2.23 -2.16 0.38
C -1.44 1.24 2.67
H -2.12 2.78 -0.80
H 2.96 -1.43 0.70
C 1.74 -2.16 -0.90
H -2.75 0.74 0.34
C 0.38 0.71 -1.14
H -2.01 3.05 0.92
H -0.04 4.02 -0.24
H -0.99 0.78 3.55
H -1.64 0.68 -1.84
C 0.79 -3.14 -1.23
C -0.09 2.94 -0.09
C 0.54 2.22 -1.28
C -1.22 -0.90 1.69
H -1.12 2.28 2.64
H -0.77 -1.49 0.89
C -1.67 1.00 0.28
H 0.06 2.53 -2.21
H 0.47 2.71 0.81
O 2.44 -1.62 -3.33
S 2.24 -0.95 -2.09

Harmonic vibrations (cm^-1): 20, 35, 37, 65, 75, 95, 127, 157, 173, 225, 240, 241, 256, 271, 308, 340, 357, 370, 377, 382, 413, 430, 458, 471, 482, 496, 532, 560, 588, 608, 668, 674, 757, 762, 799, 817, 868, 874, 897, 909, 928, 954, 956, 994, 1003, 1010, 1031, 1053, 1065, 1067, 1077, 1108, 1110, 1116, 1120, 1145, 1150, 1156, 1173, 1188, 1211, 1222, 1247, 1263, 1288, 1298, 1309, 1317, 1348, 1360, 1367, 1370, 1382, 1387, 1397, 1401, 1420, 1440, 1457, 1472, 1474, 1486, 1491, 1495, 1500, 1505, 1513, 1517, 1532, 1593, 1609, 2913, 2942, 2948, 3023, 3027, 3038, 3045, 3065, 3087, 3090, 3091, 3096, 3098, 3104, 3136, 3140, 3191, 3196, 3219, 3583
Zero-point energy: 206.3 kcal/mol
Entropy at 298.15 K (vibrations below 60 cm^-1 counted as 60): 570.2 J/(mol K)
Rotational constants (GHz): 0.478, 0.301, 0.217

CN(C)[C@H]1CCC[C@@H](NS(=O)(=O)c2ccnnc2)C1, C12H20N4O2S

39
CN(C)[C@H]1CCC[C@@H](NS(=O)(=O)c2ccnnc2)C1 C12H20N4O2S
H -3.88 -0.96 0.56
C -1.40 1.28 0.12
O 4.27 -0.48 -0.79
C -1.49 2.07 1.42
H -2.39 2.68 1.40
H 0.20 -4.15 -2.44
H -1.32 2.01 -0.70
H -1.57 1.39 2.27
H 1.17 -1.83 -2.79
H -0.07 -0.14 -0.82
H -0.30 3.49 2.53
C 1.02 2.10 1.56
C 2.11 -1.90 -0.86
H 1.17 1.98 -0.57
H -2.17 -1.41 0.60
H -0.16 -0.30 0.93
N 2.32 0.47 0.34
H 1.03 1.41 2.41
N 1.75 -3.90 0.40
C -0.25 2.94 1.59
H -3.72 -0.29 -1.72
N 1.00 -4.39 -0.59
C 0.81 -3.68 -1.69
C -2.73 0.10 -1.53
H -2.00 -0.69 -1.79
H -0.21 3.69 0.79
C 1.10 1.29 0.28
C 2.30 -2.70 0.27
C 1.35 -2.40 -1.89
H 3.10 0.87 0.83
N -2.64 0.54 -0.15
H -2.56 0.95 -2.20
C -0.13 0.42 0.11
H 1.90 2.74 1.66
S 2.87 -0.31 -0.99
H 2.89 -2.36 1.10
O 2.34 0.29 -2.17
C -2.88 -0.58 0.74
H -2.83 -0.26 1.78

Harmonic vibrations (cm^-1): 18, 23, 34, 57, 82, 104, 124, 160, 182, 194, 253, 255, 258, 271, 287, 305, 316, 334, 359, 370, 380, 407, 434, 462, 472, 493, 496, 558, 570, 606, 636, 668, 756, 760, 802, 858, 874, 875, 889, 921, 936, 949, 963, 986, 994, 1002, 1051, 1065, 1067, 1074, 1092, 1105, 1109, 1122, 1126, 1150, 1158, 1167, 1172, 1191, 1202, 1218, 1249, 1287, 1296, 1309, 1310, 1324, 1336, 1353, 1365, 1372, 1384, 1386, 1399, 1411, 1422, 1440, 1446, 1472, 1473, 1486, 1489, 1494, 1498, 1505, 1510, 1513, 1525, 1594, 1612, 2940, 2954, 3007, 3020, 3025, 3029, 3035, 3039, 3071, 3072, 3081, 3089, 3097, 3098, 3121, 3133, 3197, 3201, 3217, 3563
Zero-point energy: 205.9 kcal/mol
Entropy at 298.15 K (vibrations below 60 cm^-1 counted as 60): 575.4 J/(mol K)
Rotational constants (GHz): 0.451, 0.270, 0.205

CN(C)[C@H]1CCC[C@H](S(N)(=O)=O)[C@H]2NCCC[C@H]2N1, C12H26N4O2S

45
CN(C)[C@H]1CCC[C@H](S(N)(=O)=O)[C@H]2NCCC[C@H]2N1 C12H26N4O2S
N -0.23 -3.38 -2.61
N -0.01 0.67 0.75
H -0.06 1.46 1.37
O 1.15 -1.35 -2.25
H 0.51 0.87 -1.28
S -0.20 -1.74 -2.56
H -0.68 -3.70 -3.46
C -0.36 1.02 -0.63
H 3.07 2.72 1.73
H -4.06 1.84 0.26
H -2.45 3.75 -0.14
H 3.86 -0.28 1.90
H -0.01 3.14 -0.39
C -0.81 2.48 -0.74
H 0.39 -1.26 2.47
H -2.23 -1.76 -1.56
C -1.52 0.14 -1.10
C -2.10 2.74 0.04
H 3.72 1.01 3.10
H 1.14 -2.51 -0.21
C -3.17 1.73 -0.36
H -3.48 1.91 -1.40
C -0.99 -2.18 0.10
H 0.70 -3.77 -2.50
O -0.83 -1.25 -3.74
C 0.44 -2.39 0.62
H -2.44 0.16 0.68
N 2.07 0.88 1.86
C 1.04 -1.37 1.60
C 2.61 1.98 1.07
H 2.79 -0.47 3.31
H 1.98 -1.80 1.93
H -1.60 -1.74 0.89
H -1.91 2.65 1.12
H -1.79 0.46 -2.12
H 3.37 1.64 0.35
C 3.16 0.24 2.57
H 1.79 -0.14 0.02
N -2.72 0.34 -0.28
H 0.42 -3.34 1.15
H -1.40 -3.17 -0.09
H -0.98 2.70 -1.79
C 1.28 0.00 0.99
C -1.28 -1.38 -1.19
H 1.82 2.47 0.51

Harmonic vibrations (cm^-1): 24, 59, 67, 99, 110, 121, 132, 168, 188, 214, 237, 242, 245, 258, 274, 285, 295, 306, 334, 339, 365, 400, 409, 419, 438, 458, 486, 498, 514, 523, 534, 578, 645, 653, 672, 730, 746, 776, 804, 852, 869, 878, 886, 896, 909, 936, 946, 964, 1000, 1033, 1036, 1056, 1068, 1081, 1086, 1086, 1099, 1118, 1125, 1138, 1162, 1170, 1180, 1181, 1187, 1214, 1223, 1237, 1266, 1275, 1285, 1294, 1302, 1315, 1320, 1329, 1361, 1361, 1373, 1377, 1386, 1388, 1390, 1402, 1408, 1414, 1421, 1430, 1442, 1461, 1471, 1476, 1487, 1488, 1491, 1496, 1500, 1503, 1507, 1514, 1516, 1523, 1591, 2930, 2947, 2953, 3023, 3028, 3030, 3030, 3036, 3039, 3045, 3051, 3061, 3071, 3078, 3086, 3088, 3090, 3090, 3095, 3102, 3139, 3142, 3470, 3533, 3554, 3646
Zero-point energy: 251.9 kcal/mol
Entropy at 298.15 K (vibrations below 60 cm^-1 counted as 60): 580.8 J/(mol K)
Rotational constants (GHz): 0.420, 0.311, 0.226

CN(C)[C@H]1CCC[C@H](S(N)(=O)=O)[C@H]2NCCC[C@@H]2N1, C12H26N4O2S

45
CN(C)[C@H]1CCC[C@H](S(N)(=O)=O)[C@H]2NCCC[C@@H]2N1 C12H26N4O2S
C -1.41 -1.90 0.38
O 0.09 1.62 3.89
C -0.58 0.24 1.37
C 0.74 -2.61 -2.70
N 0.86 -1.15 -0.14
H -2.11 2.57 2.78
N -1.97 0.64 1.62
H -3.30 -1.04 -0.16
C 2.38 1.36 -0.22
H 2.10 -0.69 -4.04
C 1.59 0.80 -1.40
H -0.25 -0.32 2.25
C 1.81 1.18 1.19
H 2.36 1.86 1.84
O 1.03 3.59 2.72
C -0.50 -0.69 0.14
H 0.46 -1.02 -4.62
C 1.43 -0.71 -1.40
H 0.10 -2.94 -3.51
C 0.31 1.49 1.29
H 1.77 -2.94 -2.92
N 0.63 -1.17 -2.56
H -3.85 -0.14 2.06
H 1.98 0.17 1.55
H -1.39 -2.53 -0.51
H 0.60 1.27 -1.45
H -0.98 -2.48 1.20
H -0.89 -0.15 -0.73
C 1.03 -0.56 -3.82
H 2.51 2.43 -0.40
H 0.41 -3.12 -1.80
H 3.39 0.93 -0.23
H -1.39 4.09 3.05
H -0.01 2.15 0.48
H 0.92 -2.15 -0.06
H 2.44 -1.16 -1.45
N -1.37 3.22 2.53
C -2.84 -1.50 0.72
H -3.43 -2.38 0.97
H -2.49 -0.99 2.78
H 2.11 1.11 -2.30
H 0.80 0.50 -3.83
S 0.09 2.50 2.76
C -2.84 -0.51 1.87
H -2.31 1.14 0.81

Harmonic vibrations (cm^-1): 41, 57, 66, 93, 103, 124, 164, 176, 196, 210, 230, 240, 249, 272, 302, 306, 324, 334, 350, 372, 378, 398, 425, 443, 452, 456, 471, 500, 521, 528, 558, 572, 591, 630, 697, 702, 745, 818, 836, 855, 871, 884, 897, 911, 917, 943, 960, 978, 997, 1024, 1044, 1066, 1071, 1079, 1098, 1110, 1118, 1125, 1134, 1142, 1149, 1163, 1174, 1183, 1188, 1190, 1214, 1233, 1246, 1256, 1265, 1285, 1295, 1307, 1326, 1339, 1345, 1348, 1363, 1373, 1380, 1384, 1389, 1395, 1396, 1404, 1412, 1419, 1441, 1472, 1483, 1485, 1488, 1496, 1496, 1498, 1500, 1502, 1505, 1514, 1518, 1525, 1542, 2917, 2937, 2942, 3000, 3010, 3023, 3027, 3036, 3039, 3040, 3058, 3069, 3074, 3077, 3078, 3086, 3089, 3091, 3101, 3131, 3143, 3148, 3463, 3496, 3565, 3620
Zero-point energy: 252.0 kcal/mol
Entropy at 298.15 K (vibrations below 60 cm^-1 counted as 60): 575.8 J/(mol K)
Rotational constants (GHz): 0.535, 0.250, 0.190

CN(C)[C@H]1CCC[C@@H](S(N)(=O)=O)[C@H]2NCCC[C@H]2N1, C12H26N4O2S

45
CN(C)[C@H]1CCC[C@@H](S(N)(=O)=O)[C@H]2NCCC[C@H]2N1 C12H26N4O2S
S -1.48 1.97 -2.64
O -1.19 1.54 -3.97
C -0.70 0.83 -1.51
H 1.73 -0.50 -0.80
H 0.32 -1.20 1.59
H -3.39 1.24 2.11
H 0.35 0.90 -1.79
H 2.68 -0.60 2.06
H -2.87 1.31 -0.16
H -0.67 -2.35 -2.89
O -2.83 2.20 -2.21
N 2.44 -1.96 0.43
C -1.25 -0.59 -1.82
N -2.16 0.96 0.47
C -2.37 1.47 1.81
H -2.25 2.57 1.86
H 3.52 -0.18 0.56
C 3.22 -1.01 1.20
H -0.69 2.40 -0.05
C 0.26 0.71 0.82
H 1.49 -2.84 2.13
H -0.06 -2.92 -0.62
C 1.30 -1.32 -0.22
H 3.01 -3.57 1.61
H -1.24 4.10 -2.03
C 2.10 -3.10 1.25
N 0.31 -0.74 0.69
H 0.21 2.22 2.33
H 0.80 0.67 2.90
N -0.64 3.37 -2.40
H -1.51 1.21 3.76
H 4.12 -1.50 1.57
H -1.75 -0.95 -0.93
H -0.18 3.66 -3.25
C -1.37 0.83 2.75
C 0.04 1.14 2.27
H 1.20 1.15 0.47
H -1.54 -0.24 2.77
H -2.00 -0.51 -2.61
C 0.61 -2.28 -1.19
H 0.51 -1.07 -2.97
C -0.18 -1.58 -2.29
H 1.55 -3.84 0.67
H 1.37 -2.92 -1.65
C -0.85 1.31 -0.06

Harmonic vibrations (cm^-1): 42, 62, 77, 100, 104, 118, 134, 171, 176, 204, 220, 235, 251, 255, 263, 276, 294, 311, 320, 326, 358, 385, 398, 410, 422, 442, 475, 491, 516, 527, 542, 580, 594, 652, 684, 723, 766, 809, 828, 842, 872, 877, 887, 897, 912, 948, 962, 970, 989, 1025, 1049, 1067, 1073, 1076, 1089, 1094, 1099, 1114, 1119, 1133, 1153, 1169, 1176, 1179, 1189, 1195, 1211, 1224, 1251, 1262, 1280, 1285, 1304, 1307, 1320, 1326, 1342, 1357, 1365, 1376, 1384, 1389, 1390, 1394, 1407, 1407, 1412, 1427, 1441, 1470, 1478, 1484, 1486, 1488, 1494, 1497, 1500, 1503, 1510, 1513, 1521, 1527, 1594, 2918, 2919, 2928, 2949, 2962, 3010, 3022, 3025, 3033, 3041, 3058, 3061, 3067, 3069, 3076, 3081, 3087, 3088, 3092, 3116, 3131, 3138, 3524, 3534, 3573, 3645
Zero-point energy: 251.3 kcal/mol
Entropy at 298.15 K (vibrations below 60 cm^-1 counted as 60): 584.0 J/(mol K)
Rotational constants (GHz): 0.500, 0.260, 0.204